# Conformers of CC(=O)Nc1cc(O)nc(Br)c1 (calculated, isolated molecules, atoms numbered as in the SMILES, hydrogens last, machine-learned potential, ±0.1 kcal/mol)

conformer,shape,ΔE (kcal/mol)
1,C1-C2-N4-C5 178°; C2-N4-C5-C6 1°; C6-C7-O8-H18 180°,0.00
2,C1-C2-N4-C5 -1°; C2-N4-C5-C6 0°; C6-C7-O8-H18 180°,3.30
3,C1-C2-N4-C5 0°; C2-N4-C5-C6 -179°; C6-C7-O8-H18 -180°,3.45
4,C1-C2-N4-C5 -178°; C2-N4-C5-C6 -1°; C6-C7-O8-H18 0°,3.92
5,C1-C2-N4-C5 178°; C2-N4-C5-C6 -180°; C6-C7-O8-H18 0°,5.74